**Conformers of CP(C)[C@]12C[C@H]([Si](C)(C)C)[C@](C)(CCc3cc(O)ccn3)[C@H]1CN2 (computed, gas phase, atoms numbered as in the SMILES, hydrogens last, ±0.004 eV)**

conformer,shape,energy above the lowest (eV)
1,C1-P2-C4-C5 -174°; C5-C6-Si7-C8 -168°; C6-C11-C13-C14 -180°; C11-C13-C14-C15 175°; C13-C14-C15-C16 -77°,0.000
2,C1-P2-C4-C5 -174°; C5-C6-Si7-C8 73°; C6-C11-C13-C14 -179°; C11-C13-C14-C15 179°; C13-C14-C15-C16 -87°,0.000
3,C1-P2-C4-C5 64°; C5-C6-Si7-C8 -167°; C6-C11-C13-C14 169°; C11-C13-C14-C15 69°; C13-C14-C15-C16 -117°,0.017
4,C1-P2-C4-C5 -176°; C5-C6-Si7-C8 -167°; C6-C11-C13-C14 177°; C11-C13-C14-C15 175°; C13-C14-C15-C16 104°,0.039
5,C1-P2-C4-C5 -178°; C5-C6-Si7-C8 73°; C6-C11-C13-C14 173°; C11-C13-C14-C15 72°; C13-C14-C15-C16 -121°,0.041